**Calculated effects of one substituent (isolated molecules, 298.15 K, machine-learned potential, ±0.6 kcal/mol)**

**Bond dissociation enthalpy**

substituent      molecule                      product                               bond dissociation enthalpy (kcal/mol)
trifluoromethyl  FC(F)(F)c1cc2cccc(Br)c2[nH]1  FC(F)(F)c1cc2[c]ccc(Br)c2[nH]1 + [H]  113.4
aminomethyl      NCc1cc2cccc(Br)c2[nH]1        NCc1cc2[c]ccc(Br)c2[nH]1 + [H]        113.4
tert-butyl       CC(C)(C)c1cc2cccc(Br)c2[nH]1  CC(C)(C)c1cc2[c]ccc(Br)c2[nH]1 + [H]  113.5
acetamido        CC(=O)Nc1cc2cccc(Br)c2[nH]1   CC(=O)Nc1cc2[c]ccc(Br)c2[nH]1 + [H]   113.5
hydroxymethyl    OCc1cc2cccc(Br)c2[nH]1        OCc1cc2[c]ccc(Br)c2[nH]1 + [H]        113.6
methoxy          COc1cc2cccc(Br)c2[nH]1        COc1cc2[c]ccc(Br)c2[nH]1 + [H]        113.6
hydroxy          Oc1cc2cccc(Br)c2[nH]1         Oc1cc2[c]ccc(Br)c2[nH]1 + [H]         113.6
acetoxy          CC(=O)Oc1cc2cccc(Br)c2[nH]1   CC(=O)Oc1cc2[c]ccc(Br)c2[nH]1 + [H]   113.7
acetyl           CC(=O)c1cc2cccc(Br)c2[nH]1    CC(=O)c1cc2[c]ccc(Br)c2[nH]1 + [H]    113.8
chloro           Clc1cc2cccc(Br)c2[nH]1        Clc1cc2[c]ccc(Br)c2[nH]1 + [H]        113.9
formyl           O=Cc1cc2cccc(Br)c2[nH]1       O=Cc1cc2[c]ccc(Br)c2[nH]1 + [H]       113.9
cyano            N#Cc1cc2cccc(Br)c2[nH]1       N#Cc1cc2[c]ccc(Br)c2[nH]1 + [H]       114.2

**Proton affinity**

substituent    molecule                                product                            proton affinity (kcal/mol)
nitro          O=[N+]([O-])c1cccnc1-c1ccccc1           O=[N+]([O-])c1ccc[nH+]c1-c1ccccc1  217.2
formyl         O=Cc1cccnc1-c1ccccc1                    O=Cc1ccc[nH+]c1-c1ccccc1           223.2
chloro         Clc1cccnc1-c1ccccc1                     Clc1ccc[nH+]c1-c1ccccc1            224.9
acetyl         CC(=O)c1cccnc1-c1ccccc1                 CC(=O)c1ccc[nH+]c1-c1ccccc1        225.6
carbamoyl      NC(=O)c1cccnc1-c1ccccc1                 NC(=O)c1ccc[nH+]c1-c1ccccc1        225.6
ethynyl        C#Cc1cccnc1-c1ccccc1                    C#Cc1ccc[nH+]c1-c1ccccc1           227.7
mercapto       Sc1cccnc1-c1ccccc1                      Sc1ccc[nH+]c1-c1ccccc1             228.3
H              c1ccc(-c2ccccn2)cc1 (2-phenylpyridine)  c1ccc(-c2cccc[nH+]2)cc1            228.6
hydroxymethyl  OCc1cccnc1-c1ccccc1                     OCc1ccc[nH+]c1-c1ccccc1            231.2
phenyl         c1ccc(-c2cccnc2-c2ccccc2)cc1            c1ccc(-c2ccc[nH+]c2-c2ccccc2)cc1   232.4
ethyl          CCc1cccnc1-c1ccccc1                     CCc1ccc[nH+]c1-c1ccccc1            232.8
tert-butyl     CC(C)(C)c1cccnc1-c1ccccc1               CC(C)(C)c1ccc[nH+]c1-c1ccccc1      234.7